Calculated vibrations (isolated molecules, harmonic)

C=C(N)CO/C=C\c1ccc(C(F)(F)F)cc1, C12H12F3NO

Harmonic vibrations (cm^-1): 4, 11, 36, 57, 60, 96, 106, 171, 202, 247, 281, 292, 349, 363, 383, 409, 413, 426, 451, 471, 552, 581, 584, 609, 630, 643, 657, 737, 744, 746, 775, 786, 827, 830, 855, 868, 887, 937, 979, 986, 994, 997, 1036, 1068, 1092, 1116, 1136, 1149, 1173, 1204, 1210, 1229, 1263, 1311, 1338, 1351, 1360, 1376, 1408, 1439, 1454, 1463, 1500, 1558, 1616, 1655, 1665, 1703, 1714, 3061, 3126, 3160, 3164, 3182, 3190, 3199, 3214, 3240, 3255, 3555, 3659
Zero-point energy: 6.052 eV
Entropy at 298.15 K (vibrations below 60 cm^-1 counted as 60): 537.3 J/(mol K)
Rotational constants (GHz): 1.242, 0.164, 0.156

C=C(N)CO/C=C/c1ccc([N+](=O)[O-])cc1, C11H12N2O3

Harmonic vibrations (cm^-1): 25, 30, 51, 58, 81, 109, 143, 169, 196, 253, 287, 342, 359, 365, 410, 418, 455, 464, 512, 532, 543, 608, 642, 670, 699, 711, 750, 764, 824, 832, 844, 855, 874, 893, 924, 961, 983, 985, 994, 1008, 1032, 1049, 1124, 1135, 1157, 1196, 1204, 1263, 1275, 1315, 1340, 1344, 1367, 1378, 1385, 1425, 1444, 1464, 1504, 1536, 1578, 1646, 1647, 1655, 1691, 1720, 3020, 3092, 3162, 3187, 3195, 3197, 3205, 3234, 3234, 3258, 3557, 3658
Zero-point energy: 5.982 eV
Entropy at 298.15 K (vibrations below 60 cm^-1 counted as 60): 518.4 J/(mol K)
Rotational constants (GHz): 2.443, 0.151, 0.143

C=C(N)CO/C=C\c1ccc([N+](=O)[O-])cc1, C11H12N2O3

Harmonic vibrations (cm^-1): 12, 31, 56, 61, 66, 102, 117, 200, 245, 258, 310, 317, 361, 401, 419, 421, 428, 451, 528, 557, 600, 636, 638, 657, 704, 739, 753, 764, 785, 813, 832, 850, 870, 881, 888, 940, 985, 987, 994, 1002, 1034, 1066, 1113, 1129, 1136, 1149, 1205, 1226, 1263, 1311, 1338, 1348, 1376, 1384, 1409, 1436, 1454, 1464, 1500, 1535, 1577, 1644, 1646, 1656, 1701, 1715, 3064, 3128, 3160, 3165, 3187, 3193, 3229, 3235, 3244, 3256, 3555, 3659
Zero-point energy: 5.985 eV
Entropy at 298.15 K (vibrations below 60 cm^-1 counted as 60): 517.9 J/(mol K)
Rotational constants (GHz): 1.460, 0.197, 0.185

C=C(O)CO/C=C/CF, C6H9FO2

Harmonic vibrations (cm^-1): 48, 63, 112, 120, 159, 232, 305, 340, 416, 442, 472, 490, 584, 674, 738, 826, 852, 909, 960, 968, 983, 1013, 1025, 1051, 1163, 1236, 1257, 1266, 1275, 1317, 1368, 1372, 1405, 1418, 1452, 1506, 1519, 1709, 1745, 3020, 3061, 3096, 3113, 3179, 3197, 3208, 3277, 3801
Zero-point energy: 3.951 eV
Entropy at 298.15 K (vibrations below 60 cm^-1 counted as 60): 410.6 J/(mol K)
Rotational constants (GHz): 5.008, 0.553, 0.536

C=C(O)CO/C=C\CF, C6H9FO2

Harmonic vibrations (cm^-1): 25, 50, 74, 80, 176, 237, 303, 360, 410, 446, 471, 539, 600, 715, 744, 767, 853, 875, 940, 953, 982, 996, 1039, 1059, 1115, 1158, 1249, 1260, 1285, 1301, 1370, 1385, 1393, 1447, 1456, 1500, 1521, 1726, 1741, 3064, 3064, 3122, 3130, 3167, 3176, 3210, 3275, 3791
Zero-point energy: 3.943 eV
Entropy at 298.15 K (vibrations below 60 cm^-1 counted as 60): 415.1 J/(mol K)
Rotational constants (GHz): 4.798, 0.616, 0.607

C=C(O)CO/C=C/CO, C6H10O3

Harmonic vibrations (cm^-1): 51, 61, 93, 136, 210, 223, 313, 342, 369, 406, 447, 471, 486, 594, 667, 737, 828, 843, 873, 930, 969, 975, 988, 1050, 1053, 1144, 1184, 1231, 1260, 1286, 1310, 1348, 1373, 1379, 1392, 1431, 1447, 1498, 1518, 1705, 1743, 3015, 3063, 3096, 3119, 3174, 3192, 3204, 3272, 3790, 3834
Zero-point energy: 4.285 eV
Entropy at 298.15 K (vibrations below 60 cm^-1 counted as 60): 413.3 J/(mol K)
Rotational constants (GHz): 2.423, 0.916, 0.785